Bond strengths (computed, isolated molecules, 298.15 K, ±0.5 kcal/mol)

CSc1ccc(C#N)cn1:

| bond | radicals formed | bond dissociation enthalpy (kcal/mol) |
| --- | --- | --- |
| C-S | [CH3] + N#Cc1ccc([S])nc1 | 75.9 |
| C-S | C[S] + N#Cc1cc[c]nc1 | 85.9 |
| C-C | CSc1cc[c]cn1 + [C]#N | 134.4 |
| C-H | [CH2]Sc1ccc(C#N)cn1 + [H] | 95.1 |
| C-H | CSc1[c]cc(C#N)cn1 + [H] | 114.1 |
| C-H | CSc1c[c]c(C#N)cn1 + [H] | 114.0 |
| C-H | CSc1ccc(C#N)[c]n1 + [H] | 108.9 |

CSc1ccc(C#N)nc1:

| bond | radicals formed | bond dissociation enthalpy (kcal/mol) |
| --- | --- | --- |
| C-S | [CH3] + N#Cc1ccc([S])cn1 | 69.4 |
| C-S | C[S] + N#Cc1cc[c]cn1 | 87.6 |
| C-C | CSc1cc[c]nc1 + [C]#N | 127.1 |
| C-H | [CH2]Sc1ccc(C#N)nc1 + [H] | 94.8 |
| C-H | CSc1[c]cc(C#N)nc1 + [H] | 112.4 |
| C-H | CSc1c[c]c(C#N)nc1 + [H] | 114.2 |
| C-H | CSc1[c]nc(C#N)cc1 + [H] | 107.0 |

CSc1ccc(C(=O)O)cn1:

| bond | radicals formed | bond dissociation enthalpy (kcal/mol) |
| --- | --- | --- |
| C-S | [CH3] + O=C(O)c1ccc([S])nc1 | 75.7 |
| C-S | C[S] + O=C(O)c1cc[c]nc1 | 85.6 |
| C-C | CSc1cc[c]cn1 + O=[C]O | 108.3 |
| C-O | CSc1ccc([C]=O)cn1 + [OH] | 109.6 |
| C-H | [CH2]Sc1ccc(C(=O)O)cn1 + [H] | 94.9 |
| C-H | CSc1[c]cc(C(=O)O)cn1 + [H] | 113.9 |
| C-H | CSc1c[c]c(C(=O)O)cn1 + [H] | 113.7 |
| O-H | CSc1ccc(C([O])=O)cn1 + [H] | 110.2 |
| C-H | CSc1ccc(C(=O)O)[c]n1 + [H] | 108.6 |